Conformers, computed (isolated molecules, atoms numbered as in the SMILES, hydrogens last, from a machine-learned potential, ±0.4 kJ/mol):

CN[C@@H]1CN(C(F)F)[C@H](N)[C@@H]1NC(=O)c1cnnnc1

conformer: shape, energy above the lowest (kJ/mol)
1: C1-N2-C3-C4 -75°; C4-N5-C6-F7 -63°; N5-C9-N10-H30 60°; C9-C11-N12-C13 70°; C11-N12-C13-O14 -2°; hydrogen bond N12-H···N2 2.11 Å, 0.0
2: C1-N2-C3-C4 -168°; C4-N5-C6-F7 -59°; N5-C9-N10-H30 -64°; C9-C11-N12-C13 93°; C11-N12-C13-O14 -13°, 3.4
3: C1-N2-C3-C4 -64°; C4-N5-C6-F7 -59°; N5-C9-N10-H30 -180°; C9-C11-N12-C13 91°; C11-N12-C13-O14 -11°, 8.0
4: C1-N2-C3-C4 -166°; C4-N5-C6-F7 -45°; N5-C9-N10-H30 -147°; C9-C11-N12-C13 86°; C11-N12-C13-O14 -4°; hydrogen bond N10-H···O14 2.11 Å, 11.9
5: C1-N2-C3-C4 -147°; C4-N5-C6-F7 -57°; N5-C9-N10-H30 -56°; C9-C11-N12-C13 67°; C11-N12-C13-O14 12°, 13.5

CN[C@@H]1CN(C(F)F)[C@H](N)[C@H]1NC(=O)c1cnnnc1

1: C1-N2-C3-C4 -64°; C4-N5-C6-F7 69°; N5-C9-N10-H30 179°; C9-C11-N12-C13 -64°; C11-N12-C13-O14 6°, 0.0
2: C1-N2-C3-C4 -67°; C4-N5-C6-F7 61°; N5-C9-N10-H30 -62°; C9-C11-N12-C13 -58°; C11-N12-C13-O14 11°; hydrogen bond N10-H···O14 2.18 Å, 1.1
3: C1-N2-C3-C4 -63°; C4-N5-C6-F7 -70°; N5-C9-N10-H30 64°; C9-C11-N12-C13 -66°; C11-N12-C13-O14 7°, 3.3
4: C1-N2-C3-C4 -67°; C4-N5-C6-F7 -48°; N5-C9-N10-H30 -139°; C9-C11-N12-C13 -86°; C11-N12-C13-O14 11°; hydrogen bond N10-H···O14 2.08 Å, 3.9
5: C1-N2-C3-C4 -66°; C4-N5-C6-F7 179°; N5-C9-N10-H30 79°; C9-C11-N12-C13 -68°; C11-N12-C13-O14 8°; hydrogen bond N10-H···O14 2.26 Å, 4.1

CC(=O)NCOCOC[Si](C)(C)C

1: C1-C2-N4-C5 -172°; C2-N4-C5-O6 95°; N4-C5-O6-C7 85°; C5-O6-C7-O8 -67°; O6-C7-O8-C9 -68°, 0.0
2: C1-C2-N4-C5 -175°; C2-N4-C5-O6 84°; N4-C5-O6-C7 -170°; C5-O6-C7-O8 61°; O6-C7-O8-C9 63°, 1.6
3: C1-C2-N4-C5 10°; C2-N4-C5-O6 71°; N4-C5-O6-C7 60°; C5-O6-C7-O8 58°; O6-C7-O8-C9 68°, 7.5
4: C1-C2-N4-C5 -11°; C2-N4-C5-O6 -70°; N4-C5-O6-C7 -61°; C5-O6-C7-O8 -60°; O6-C7-O8-C9 -68°, 7.6
5: C1-C2-N4-C5 22°; C2-N4-C5-O6 68°; N4-C5-O6-C7 81°; C5-O6-C7-O8 -62°; O6-C7-O8-C9 -67°, 11.2

O=[N+]([O-])[C@@]1(OCc2ccc[nH]2)CO[C@@H](O)C[C@@H]2O[C@@H](Cl)O[C@@H]21

1: O1-N2-C4-O5 -6°; N2-C4-O5-C6 -68°; C4-O5-C6-C7 149°; O5-C6-C7-C8 115°; O13-C14-O15-H32 -65°; hydrogen bond N11-H···O1 2.28 Å, 0.0
2: O1-N2-C4-O5 177°; N2-C4-O5-C6 75°; C4-O5-C6-C7 138°; O5-C6-C7-C8 -112°; O13-C14-O15-H32 -65°, 2.2
3: O1-N2-C4-O5 139°; N2-C4-O5-C6 -65°; C4-O5-C6-C7 149°; O5-C6-C7-C8 124°; O13-C14-O15-H32 61°, 3.2
4: O1-N2-C4-O5 124°; N2-C4-O5-C6 -43°; C4-O5-C6-C7 -59°; O5-C6-C7-C8 -74°; O13-C14-O15-H32 -52°, 9.8
5: O1-N2-C4-O5 152°; N2-C4-O5-C6 -74°; C4-O5-C6-C7 67°; O5-C6-C7-C8 -106°; O13-C14-O15-H32 -65°, 19.7

O=[N+]([O-])[C@@]1(OCc2ccc[nH]2)CO[C@@H](O)C[C@@H]2O[C@H](Cl)O[C@H]21

1: O1-N2-C4-O5 -8°; N2-C4-O5-C6 -69°; C4-O5-C6-C7 151°; O5-C6-C7-C8 117°; O13-C14-O15-H32 67°, 0.0
2: O1-N2-C4-O5 20°; N2-C4-O5-C6 67°; C4-O5-C6-C7 -149°; O5-C6-C7-C8 -125°; O13-C14-O15-H32 -60°; hydrogen bond N11-H···O1 2.29 Å, 1.0
3: O1-N2-C4-O5 154°; N2-C4-O5-C6 -61°; C4-O5-C6-C7 -128°; O5-C6-C7-C8 100°; O13-C14-O15-H32 -48°, 7.0
4: O1-N2-C4-O5 -171°; N2-C4-O5-C6 -79°; C4-O5-C6-C7 152°; O5-C6-C7-C8 115°; O13-C14-O15-H32 -59°, 9.6

O=[N+]([O-])[C@@]1(OCc2ccc[nH]2)CO[C@@H](O)C[C@H]2O[C@@H](Cl)O[C@H]21

1: O1-N2-C4-O5 42°; N2-C4-O5-C6 68°; C4-O5-C6-C7 -177°; O5-C6-C7-C8 101°; O13-C14-O15-H32 -60°, 0.0
2: O1-N2-C4-O5 -174°; N2-C4-O5-C6 -76°; C4-O5-C6-C7 -92°; O5-C6-C7-C8 133°; O13-C14-O15-H32 -62°, 4.7
3: O1-N2-C4-O5 5°; N2-C4-O5-C6 -75°; C4-O5-C6-C7 -93°; O5-C6-C7-C8 130°; O13-C14-O15-H32 -62°, 4.7
4: O1-N2-C4-O5 -14°; N2-C4-O5-C6 -70°; C4-O5-C6-C7 -100°; O5-C6-C7-C8 121°; O13-C14-O15-H32 64°, 13.5
5: O1-N2-C4-O5 -141°; N2-C4-O5-C6 61°; C4-O5-C6-C7 -146°; O5-C6-C7-C8 -119°; O13-C14-O15-H32 56°; hydrogen bond N11-H···O3 2.25 Å, 14.9